## Conformers of CS(=O)(=O)N(CCl)C(=O)O (calculated, gas phase, atoms numbered as in the SMILES, hydrogens last, from a machine-learned potential, ±0.4 kJ/mol)

conformer: shape, relative energy (kJ/mol)
- 1: C1-S2-N5-C6 -88°; S2-N5-C6-Cl7 82°; S2-N5-C8-O9 -164°; N5-C8-O10-H16 9°; hydrogen bond O10-H···O4 1.74 Å, 0.00
- 2: C1-S2-N5-C6 102°; S2-N5-C6-Cl7 -88°; S2-N5-C8-O9 5°; N5-C8-O10-H16 -179°, 3.34
- 3: C1-S2-N5-C6 -131°; S2-N5-C6-Cl7 -82°; S2-N5-C8-O9 -16°; N5-C8-O10-H16 179°, 10.29
- 4: C1-S2-N5-C6 125°; S2-N5-C6-Cl7 81°; S2-N5-C8-O9 -166°; N5-C8-O10-H16 -179°, 12.40
- 5: C1-S2-N5-C6 -94°; S2-N5-C6-Cl7 -97°; S2-N5-C8-O9 -168°; N5-C8-O10-H16 11°; hydrogen bond O10-H···O4 1.74 Å, 12.90